Electron affinities of radicals (computed, isolated molecules, 298.15 K, ±0.03 eV)

radical                       anion                          electron affinity (eV)
NCC1CCOc2cccc(C([O])(F)F)c21  NCC1CCOc2cccc(C([O-])(F)F)c21  3.973